Calculated proton affinities (gas phase, 298.15 K, ±0.5 kcal/mol)

N#Cc1ccc(C(N)(O)CC2CC2)cc1

| ion formed | atom | proton affinity (kcal/mol) |
| --- | --- | --- |
| N#Cc1ccc(C([NH3+])(O)CC2CC2)cc1 | N | 215.6 |
| [NH+]#Cc1ccc(C(N)(O)CC2CC2)cc1 | N | 199.3 |

N#Cc1ccc(CC(N)O)cc1

| ion formed | atom | proton affinity (kcal/mol) |
| --- | --- | --- |
| N#Cc1ccc(CC([NH3+])O)cc1 | N | 212.3 |
| [NH+]#Cc1ccc(CC(N)O)cc1 | N | 198.7 |

NC(=O)C(N)(O)C[SiH3]

| ion formed | atom | proton affinity (kcal/mol) |
| --- | --- | --- |
| NC(=O)C([NH3+])(O)C[SiH3] | N | 215.6 |
| NC(=[OH+])C(N)(O)C[SiH3] | O | 212.5 |

NC(O)(Br)CBr

| ion formed | atom | proton affinity (kcal/mol) |
| --- | --- | --- |
| [NH3+]C(O)(Br)CBr | N | 203.8 |

NC(O)(CB(O)O)c1cccs1

| ion formed | atom | proton affinity (kcal/mol) |
| --- | --- | --- |
| [NH3+]C(O)(CB(O)O)c1cccs1 | N | 223.7 |
| NC(O)(CB(O)[OH2+])c1cccs1 | O | 193.8 |

NC(O)(CC(=O)O)Cc1ccco1

| ion formed | atom | proton affinity (kcal/mol) |
| --- | --- | --- |
| [NH3+]C(O)(CC(=O)O)Cc1ccco1 | N | 227.6 |

NC(O)(CC(=O)O)[N+](=O)[O-]

| ion formed | atom | proton affinity (kcal/mol) |
| --- | --- | --- |
| [NH3+]C(O)(CC(=O)O)[N+](=O)[O-] | N | 204.6 |

NC(O)(CC(=O)O)c1ccc(Cl)cc1

| ion formed | atom | proton affinity (kcal/mol) |
| --- | --- | --- |
| [NH3+]C(O)(CC(=O)O)c1ccc(Cl)cc1 | N | 221.0 |

NC(O)(CC=O)OC(F)(F)F

| ion formed | atom | proton affinity (kcal/mol) |
| --- | --- | --- |
| [NH3+]C(O)(CC=O)OC(F)(F)F | N | 207.6 |
| NC([OH2+])(CC=O)OC(F)(F)F | O | 190.0 |

NC(O)(CCCl)c1ccncc1

| ion formed | atom | proton affinity (kcal/mol) |
| --- | --- | --- |
| NC(O)(CCCl)c1cc[nH+]cc1 | N | 228.7 |
| [NH3+]C(O)(CCCl)c1ccncc1 | N | 215.1 |

NC(O)(CCO)c1ccc(C(F)(F)F)cc1

| ion formed | atom | proton affinity (kcal/mol) |
| --- | --- | --- |
| [NH3+]C(O)(CCO)c1ccc(C(F)(F)F)cc1 | N | 222.1 |

NC(O)(CCl)CCO

| ion formed | atom | proton affinity (kcal/mol) |
| --- | --- | --- |
| [NH3+]C(O)(CCl)CCO | N | 223.9 |